Heats of reaction, computed (isolated molecules, 298.15 K, ±3 kJ/mol)

reaction,type,ΔH (kJ/mol),Gibbs energy of reaction (kJ/mol)
NC(=O)c1cccc(OC[N+](=O)[O-])c1 = N#Cc1cccc(OC[N+](=O)[O-])c1 + O,reverse of the addition of water to the C≡N bond,79,32
NC(=O)COc1cccc(Cl)c1 + Br = NC(=O)COc1cccc(Br)c1 + Cl,reverse of the exchange of bromine for chlorine,-4,-4
N + NC(=O)COc1cccc(C(=O)O)c1 = NC(=O)COc1cccc(C(N)=O)c1 + O,reverse of the hydrolysis of the C(=O)-N bond,-1,1
NC(=O)COc1ccc(Cl)c(CO)c1 + Cl = NC(=O)COc1cccc(CO)c1 + ClCl,reverse of the chlorination of the aromatic ring,124,121